Bond dissociation enthalpy by substituent, computed (gas phase, 298.15 K, ±0.6 kcal/mol)

substituent	molecule	product	bond dissociation enthalpy (kcal/mol)
mercapto	COc1ccc2nc(S)[nH]c2c1	COc1ccc2c(c1)[N]C(S)=N2 + [H]	88.2
phenyl	COc1ccc2nc(-c3ccccc3)[nH]c2c1	COc1ccc2c(c1)[N]C(c1ccccc1)=N2 + [H]	90.1
vinyl	C=Cc1nc2ccc(OC)cc2[nH]1	C=CC1=Nc2ccc(OC)cc2[N]1 + [H]	90.9
tert-butyl	COc1ccc2nc(C(C)(C)C)[nH]c2c1	COc1ccc2c(c1)[N]C(C(C)(C)C)=N2 + [H]	92.3
methoxycarbonyl	COC(=O)c1nc2ccc(OC)cc2[nH]1	COC(=O)C1=Nc2ccc(OC)cc2[N]1 + [H]	99.7